**Deprotonation enthalpies of CN(C)c1ccnc(CN)c1, computed (gas phase, 298.15 K, machine-learned potential, ±0.5 kcal/mol)**

{"ion_formed": "CN(C)c1ccnc(C[NH-])c1", "atom": "N", "deprotonation_enthalpy_kcal_per_mol": 391.5}